## Bond dissociation enthalpy by substituent, computed (isolated molecules, 298.15 K, ±1.9 kJ/mol)

substituent: molecule | product | bond dissociation enthalpy (kJ/mol)
bromo: C#Cc1cocc1Br | C#Cc1co[c]c1Br + [H] | 509.3
carboxy: C#Cc1cocc1C(=O)O | C#Cc1co[c]c1C(=O)O + [H] | 506.5
acetoxy: C#Cc1cocc1OC(C)=O | C#Cc1co[c]c1OC(C)=O + [H] | 507.6
H: C#Cc1ccoc1 | C#Cc1c[c]oc1 + [H] | 502.6
hydroxy: C#Cc1cocc1O | C#Cc1co[c]c1O + [H] | 510.4
trifluoromethyl: C#Cc1cocc1C(F)(F)F | C#Cc1co[c]c1C(F)(F)F + [H] | 508.5
carbamoyl: C#Cc1cocc1C(N)=O | C#Cc1co[c]c1C(N)=O + [H] | 510.1
ethyl: C#Cc1cocc1CC | C#Cc1co[c]c1CC + [H] | 502.4

aminomethyl: CN(CC=O)C(=O)CCN | CN(CC=O)C(=O)[CH]CN + [H] | 402.8
mercapto: CN(CC=O)C(=O)CS | CN(CC=O)C(=O)[CH]S + [H] | 353.9
isopropyl: CC(C)CC(=O)N(C)CC=O | CC(C)[CH]C(=O)N(C)CC=O + [H] | 397.4
methoxycarbonyl: COC(=O)CC(=O)N(C)CC=O | COC(=O)[CH]C(=O)N(C)CC=O + [H] | 400.1
methyl: CCC(=O)N(C)CC=O | C[CH]C(=O)N(C)CC=O + [H] | 394.7
nitro: CN(CC=O)C(=O)C[N+](=O)[O-] | CN(CC=O)C(=O)[CH][N+](=O)[O-] + [H] | 404.2
carbamoyl: CN(CC=O)C(=O)CC(N)=O | CN(CC=O)C(=O)[CH]C(N)=O + [H] | 390.8
bromo: CN(CC=O)C(=O)CBr | CN(CC=O)C(=O)[CH]Br + [H] | 398.8

H: CC#Cc1ccc[nH]1 | CC#CC1=CC=C[N]1 + [H] | 383.2
silyl: CC#Cc1ccc([SiH3])[nH]1 | CC#CC1=CC=C([SiH3])[N]1 + [H] | 392.1
oxiranyl: CC#Cc1ccc(C2CO2)[nH]1 | CC#CC1=CC=C(C2CO2)[N]1 + [H] | 374.1
trimethylsilyl: CC#Cc1ccc([Si](C)(C)C)[nH]1 | CC#CC1=CC=C([Si](C)(C)C)[N]1 + [H] | 390.2
ethyl: CC#Cc1ccc(CC)[nH]1 | CC#CC1=CC=C(CC)[N]1 + [H] | 370.6
allyl: C=CCc1ccc(C#CC)[nH]1 | C=CCC1=CC=C(C#CC)[N]1 + [H] | 374.2
nitro: CC#Cc1ccc([N+](=O)[O-])[nH]1 | CC#CC1=CC=C([N+](=O)[O-])[N]1 + [H] | 398.4